Calculated positions (nm) and forces (kJ/mol/nm, ±9), a distorted molecule. Atoms in the order of the SMILES, hydrogens last

O=C[C@@H]1CC[C@@H](F)C1:

Energy above the relaxed shape: 89.3 kJ/mol

atom x y z Fx Fy Fz
O1 -0.1309 -0.0810 0.2143 -1260 -997 -1801
C2 -0.1665 -0.0890 0.0957 1297 933 2059
C3 -0.1064 0.0085 -0.0019 126 -880 -1450
C4 -0.0148 -0.0769 -0.0969 1548 39 -642
C5 0.1298 -0.0561 -0.0323 -1454 1460 -4100
C6 0.1181 0.0896 -0.0017 2787 2041 -467
F7 0.1403 0.1695 -0.1228 -465 -1081 545
C8 -0.0173 0.1226 0.0490 917 -4894 2942
H9 -0.2351 -0.1688 0.0529 546 651 623
H10 -0.1845 0.0460 -0.0638 -856 361 -417
H11 -0.0100 -0.0382 -0.2040 -330 -355 1439
H12 -0.0356 -0.1845 -0.1003 -371 271 -18
H13 0.2112 -0.0771 -0.1072 -717 99 1041
H14 0.1339 -0.1116 0.0531 491 -1446 2286
H15 0.2029 0.1284 0.0582 -664 -334 133
H16 -0.0125 0.1190 0.1608 -198 17 -779
H17 -0.0457 0.2125 0.0217 -1399 4115 -1395

Bond to hydrogen, length, relaxed length, force on H away from its neighbour:
C2–H9 0.1136 0.1105 -1022
C3–H10 0.1065 0.1092 997
C4–H11 0.1140 0.1088 -1487
C4–H12 0.1096 0.1091 -195
C5–H13 0.1126 0.1088 -1229
C5–H14 0.1019 0.1092 2722
C6–H15 0.1108 0.1087 -553
C8–H16 0.1120 0.1090 -787
C8–H17 0.0982 0.1088 4562